**Conformers, computed (isolated molecules, atoms numbered as in the SMILES, hydrogens last, ±0.4 kJ/mol)**

N#CCC/N=C/c1ccc(C#N)cc1:

| conformer | shape | relative energy (kJ/mol) |
| --- | --- | --- |
| 1 | C2-C3-C4-N5 -66°; C3-C4-N5-C6 111°; N5-C6-C7-C8 0° | 0.0 |
| 2 | C2-C3-C4-N5 67°; C3-C4-N5-C6 -107°; N5-C6-C7-C8 -175° | 0.0 |
| 3 | C2-C3-C4-N5 178°; C3-C4-N5-C6 126°; N5-C6-C7-C8 179° | 2.8 |
| 4 | C2-C3-C4-N5 60°; C3-C4-N5-C6 131°; N5-C6-C7-C8 1° | 6.0 |

O=CON[C@]1(Sc2cc[nH]c2O)CCNC1:

| conformer | shape | relative energy (kJ/mol) |
| --- | --- | --- |
| 1 | O1-C2-O3-N4 -179°; C2-O3-N4-C5 121°; O3-N4-C5-S6 60°; N4-C5-S6-C7 85°; C5-S6-C7-C8 -104°; hydrogen bond O12-H···N15 1.79 Å | 0.0 |
| 2 | O1-C2-O3-N4 -2°; C2-O3-N4-C5 116°; O3-N4-C5-S6 72°; N4-C5-S6-C7 72°; C5-S6-C7-C8 119°; hydrogen bond N4-H···O1 2.03 Å | 0.5 |
| 3 | O1-C2-O3-N4 2°; C2-O3-N4-C5 -109°; O3-N4-C5-S6 -70°; N4-C5-S6-C7 -75°; C5-S6-C7-C8 -119°; hydrogen bond N4-H···O1 2.05 Å | 2.8 |
| 4 | O1-C2-O3-N4 -5°; C2-O3-N4-C5 127°; O3-N4-C5-S6 -68°; N4-C5-S6-C7 85°; C5-S6-C7-C8 84°; hydrogen bond N4-H···O1 2.04 Å | 6.7 |
| 5 | O1-C2-O3-N4 -3°; C2-O3-N4-C5 117°; O3-N4-C5-S6 179°; N4-C5-S6-C7 61°; C5-S6-C7-C8 96°; hydrogen bond N4-H···O1 2.03 Å | 6.9 |

C[C@H]1CCN[C@H](C(=O)N/C=N/[C@H]2CCN[C@@H]3SCC[C@H]23)CC1:

| conformer | shape | relative energy (kJ/mol) |
| --- | --- | --- |
| 1 | N5-C6-C7-O8 -151°; C6-C7-N9-C10 175°; C7-N9-C10-N11 -178°; C10-N11-C12-C13 124°; N11 on C12 axial; S17 on C16 equatorial; C19 on C20 axial | 0.0 |
| 2 | N5-C6-C7-O8 127°; C6-C7-N9-C10 -1°; C7-N9-C10-N11 -166°; C10-N11-C12-C13 125°; N11 on C12 equatorial; S17 on C16 axial; C19 on C20 equatorial | 11.2 |
| 3 | N5-C6-C7-O8 -152°; C6-C7-N9-C10 176°; C7-N9-C10-N11 179°; C10-N11-C12-C13 11°; N11 on C12 axial; S17 on C16 equatorial; C19 on C20 axial | 11.6 |
| 4 | N5-C6-C7-O8 -27°; C6-C7-N9-C10 -3°; C7-N9-C10-N11 179°; C10-N11-C12-C13 122°; N11 on C12 axial; S17 on C16 equatorial; C19 on C20 axial; hydrogen bond N5-H···O8 2.13 Å | 11.9 |
| 5 | N5-C6-C7-O8 157°; C6-C7-N9-C10 -175°; C7-N9-C10-N11 180°; C10-N11-C12-C13 116° | 19.0 |

C[C@H]1CCN[C@H](C(=O)N/C=N/[C@H]2CCN[C@@H]3SCC[C@@H]23)CC1:

| conformer | shape | relative energy (kJ/mol) |
| --- | --- | --- |
| 1 | N5-C6-C7-O8 -167°; C6-C7-N9-C10 -180°; C7-N9-C10-N11 179°; C10-N11-C12-C13 119°; N11 on C12 axial; S17 on C16 equatorial; C19 on C20 equatorial | 0.0 |
| 2 | N5-C6-C7-O8 -160°; C6-C7-N9-C10 175°; C7-N9-C10-N11 -179°; C10-N11-C12-C13 124°; N11 on C12 axial; S17 on C16 equatorial; C19 on C20 equatorial | 17.4 |
| 3 | N5-C6-C7-O8 -161°; C6-C7-N9-C10 175°; C7-N9-C10-N11 179°; C10-N11-C12-C13 118°; N11 on C12 axial; S17 on C16 equatorial; C19 on C20 equatorial | 17.4 |
| 4 | N5-C6-C7-O8 -164°; C6-C7-N9-C10 179°; C7-N9-C10-N11 -6°; C10-N11-C12-C13 120°; N11 on C12 axial; S17 on C16 equatorial; C19 on C20 equatorial; hydrogen bond N9-H···N5 2.05 Å | 28.6 |
| 5 | N5-C6-C7-O8 -164°; C6-C7-N9-C10 176°; C7-N9-C10-N11 7°; C10-N11-C12-C13 122°; N11 on C12 axial; S17 on C16 equatorial; C19 on C20 equatorial; hydrogen bond N9-H···N5 2.06 Å | 30.7 |

C#C[C@H]1OC[C@]([C@@H](O)CC)(S(C)(=O)=O)CCN1C(=O)c1nncs1:

| conformer | shape | relative energy (kJ/mol) |
| --- | --- | --- |
| 1 | C5-C6-C7-O8 169°; C6-C7-O8-H30 63°; C6-C7-C9-C10 169°; C5-C6-S11-C12 -80°; C16-N17-C18-O19 171°; hydrogen bond O8-H···O14 2.01 Å | 0.0 |
| 2 | C5-C6-C7-O8 -172°; C6-C7-O8-H30 -177°; C6-C7-C9-C10 178°; C5-C6-S11-C12 -168°; C16-N17-C18-O19 1° | 4.3 |
| 3 | C5-C6-C7-O8 75°; C6-C7-O8-H30 -57°; C6-C7-C9-C10 -177°; C5-C6-S11-C12 -161°; C16-N17-C18-O19 178°; hydrogen bond O8-H···O4 1.95 Å | 5.7 |
| 4 | C5-C6-C7-O8 75°; C6-C7-O8-H30 180°; C6-C7-C9-C10 -64°; C5-C6-S11-C12 -55°; C16-N17-C18-O19 2° | 12.3 |
| 5 | C5-C6-C7-O8 168°; C6-C7-O8-H30 179°; C6-C7-C9-C10 62°; C5-C6-S11-C12 -177°; C16-N17-C18-O19 0° | 15.4 |

C#C[C@H]1OC[C@@]([C@H](O)CC)(S(C)(=O)=O)CCN1C(=O)c1nncs1:

| conformer | shape | relative energy (kJ/mol) |
| --- | --- | --- |
| 1 | C5-C6-C7-O8 -168°; C6-C7-O8-H30 -60°; C6-C7-C9-C10 -165°; C5-C6-S11-C12 73°; C16-N17-C18-O19 -162°; hydrogen bond O8-H···O13 2.03 Å | 0.0 |
| 2 | C5-C6-C7-O8 -61°; C6-C7-O8-H30 -177°; C6-C7-C9-C10 178°; C5-C6-S11-C12 50°; C16-N17-C18-O19 2° | 4.9 |
| 3 | C5-C6-C7-O8 -163°; C6-C7-O8-H30 -65°; C6-C7-C9-C10 -63°; C5-C6-S11-C12 72°; C16-N17-C18-O19 -160°; hydrogen bond O8-H···O14 2.08 Å | 6.6 |
| 4 | C5-C6-C7-O8 -167°; C6-C7-O8-H30 -64°; C6-C7-C9-C10 -168°; C5-C6-S11-C12 79°; C16-N17-C18-O19 -151°; hydrogen bond O8-H···O13 2.04 Å | 10.7 |
| 5 | C5-C6-C7-O8 -163°; C6-C7-O8-H30 -67°; C6-C7-C9-C10 -64°; C5-C6-S11-C12 76°; C16-N17-C18-O19 -151°; hydrogen bond O8-H···O13 2.09 Å | 19.6 |